# Heats of reaction (computed, gas phase, 298.15 K, machine-learned potential, ±0.7 kcal/mol)

reaction: type; heat of reaction (kcal/mol)
FC(F)(F)C1C=CCC=C1 + Cl (hydrogen chloride) ⇌ FC(F)(F)C1C=CCCC1Cl: addition of hydrogen chloride to the C=C bond; -12.5
FC(F)(F)C1C=CCC=C1 + Cl (hydrogen chloride) ⇌ FC(F)(F)C1C=CCC(Cl)C1: addition of hydrogen chloride to the C=C bond; -14.5
FC(F)(F)C1C=CCC=C1 + Br (hydrogen bromide) ⇌ FC(F)(F)C1C=CCC(Br)C1: addition of hydrogen bromide to the C=C bond; -16.3
FC(F)(F)C1C=CCC=C1 + C (methane) ⇌ CC1C=CCC=C1 + FC(F)F (fluoroform): exchange of groups with methane; 8.8
FC(F)(F)OC1C=CC(c2cccs2)C=C1 + Br (hydrogen bromide) ⇌ FC(F)(F)OC1C=CC(c2cccs2)CC1Br: addition of hydrogen bromide to the C=C bond; -16.4
FC(F)(F)OC1C=CC(c2cccs2)C=C1 + Cl (hydrogen chloride) ⇌ FC(F)(F)OC1C=CC(c2cccs2)C(Cl)C1: addition of hydrogen chloride to the C=C bond; -15.1
FC(F)(F)OC1C=CC(c2cccs2)C=C1 + O (water) ⇌ OC1CC(c2cccs2)C=CC1OC(F)(F)F: addition of water to the C=C bond; -10.6
FC(F)(F)OC1C=CC(c2cccs2)C=C1 + O[N+](=O)[O-] (nitric acid) ⇌ O=[N+]([O-])c1ccsc1C1C=CC(OC(F)(F)F)C=C1 + O (water): nitration of the aromatic ring with nitric acid; -28.8
FC(F)(F)OC1C=CCC=C1 + Cl (hydrogen chloride) ⇌ FC(F)(F)OC1C=CCCC1Cl: addition of hydrogen chloride to the C=C bond; -13.7
FC(F)(F)OC1C=CCC=C1 + Cl (hydrogen chloride) ⇌ FC(F)(F)OC1C=CCC(Cl)C1: addition of hydrogen chloride to the C=C bond; -14.6
FC(F)(F)OC1C=CCC=C1 + O (water) ⇌ OC1CCC=CC1OC(F)(F)F: addition of water to the C=C bond; -9.7
FC(F)(F)OC1C=CCC=C1 + O (water) ⇌ OC1CC=CC(OC(F)(F)F)C1: addition of water to the C=C bond; -9.6
FC(F)(F)c1ccc(C2C=CCC=C2)cc1 + ClCl (chlorine) ⇌ FC(F)(F)c1ccc(C2C=CC(Cl)C=C2)cc1 + Cl (hydrogen chloride): chlorination of a saturated carbon; -30.2
FC(F)(F)c1ccc(C2C=CCC=C2)cc1 + O[N+](=O)[O-] (nitric acid) ⇌ O=[N+]([O-])c1cc(C2C=CCC=C2)ccc1C(F)(F)F + O (water): nitration of the aromatic ring with nitric acid; -22.6
FC(F)(F)c1ccc(C2C=CCC=C2)cc1 + Cl (hydrogen chloride) ⇌ FC(F)(F)c1ccc(C2C=CCCC2Cl)cc1: addition of hydrogen chloride to the C=C bond; -14.4
FC(F)(F)c1ccc(C2C=CCC=C2)cc1 + O[N+](=O)[O-] (nitric acid) ⇌ O=[N+]([O-])c1cc(C(F)(F)F)ccc1C1C=CCC=C1 + O (water): nitration of the aromatic ring with nitric acid; -26.1
FC(F)C1C=CC(C(F)(F)F)C=C1 + Cl (hydrogen chloride) ⇌ FC(F)C1C=CC(C(F)(F)F)CC1Cl: addition of hydrogen chloride to the C=C bond; -13.6
FC(F)C1C=CC(C(F)(F)F)C=C1 + BrBr (bromine) ⇌ FC(F)C1C=CC(C(F)(F)F)C(Br)C1Br: addition of bromine to the C=C bond; -21.7
FC(F)C1C=CC(C(F)(F)F)C=C1 + Br (hydrogen bromide) ⇌ FC(F)C1C=CC(C(F)(F)F)CC1Br: addition of hydrogen bromide to the C=C bond; -15.5
FC(F)C1C=CC(C(F)(F)F)C=C1 + Br (hydrogen bromide) ⇌ FC(F)C1C=CC(C(F)(F)F)C(Br)C1: addition of hydrogen bromide to the C=C bond; -12.3
FC(F)C1C=CC(CCl)C=C1 + BrBr (bromine) ⇌ FC(F)C1C=CC(CCl)C(Br)C1Br: addition of bromine to the C=C bond; -26.5
FC(F)C1C=CC(CCl)C=C1 + C (methane) ⇌ CC1C=CC(C(F)F)C=C1 + CCl (chloromethane): exchange of groups with methane; 4.3
FC(F)C1C=CC(CCl)C=C1 + [H][H] (hydrogen) ⇌ FC(F)C1C=CC(CCl)CC1: hydrogenation of the C=C bond; -27.5
FC(F)C1C=CC(CCl)C=C1 + Br (hydrogen bromide) ⇌ FC(F)C1C=CC(CCl)C(Br)C1: addition of hydrogen bromide to the C=C bond; -16.3
FC1C=CC(Br)C=C1 + BrBr (bromine) ⇌ FC1C=CC(Br)C(Br)C1Br: addition of bromine to the C=C bond; -24.2
FC1C=CC(Br)C=C1 + Cl (hydrogen chloride) ⇌ FC1C=CC(Cl)C=C1 + Br (hydrogen bromide): exchange of bromine for chlorine; 3.0
FC1C=CC(Br)C=C1 + O (water) ⇌ OC1CC(F)C=CC1Br: addition of water to the C=C bond; -11.1
FC1C=CC(Br)C=C1 + N (ammonia) ⇌ NC1C=CC(F)C=C1 + Br (hydrogen bromide): exchange of bromine for amino; 5.3
FC1C=CC(C2CCC2)C=C1 + ClCl (chlorine) ⇌ FC1C=CC(C2CCC2Cl)C=C1 + Cl (hydrogen chloride): chlorination of a saturated carbon; -32.3
FC1C=CC(C2CCC2)C=C1 + ClCl (chlorine) ⇌ FC1C=CC(C2CC(Cl)C2)C=C1 + Cl (hydrogen chloride): chlorination of a saturated carbon; -32.0
FC1C=CC(C2CCC2)C=C1 + O (water) ⇌ OC1CC(F)C=CC1C1CCC1: addition of water to the C=C bond; -8.8
FC1C=CC(C2CCC2)C=C1 + Br (hydrogen bromide) ⇌ FC1C=CC(C2CCC2)CC1Br: addition of hydrogen bromide to the C=C bond; -15.9
FC1C=CC(F)C=C1 + Cl (hydrogen chloride) ⇌ FC1C=CC(F)C(Cl)C1: addition of hydrogen chloride to the C=C bond; -15.0
FC1C=CC(F)C=C1 + BrBr (bromine) ⇌ FC1C=CC(F)C(Br)C1Br: addition of bromine to the C=C bond; -25.9
FC1C=CC(F)C=C1 + ClCl (chlorine) ⇌ FC1C=CC(F)(Cl)C=C1 + Cl (hydrogen chloride): chlorination of a saturated carbon; -31.3
FC1C=CC(F)C=C1 + [H][H] (hydrogen) ⇌ FC1C=CC(F)CC1: hydrogenation of the C=C bond; -30.4
FCC1C=CC(Cl)C=C1 + Br (hydrogen bromide) ⇌ FCC1C=CC(Cl)C(Br)C1: addition of hydrogen bromide to the C=C bond; -16.3
FCC1C=CC(Cl)C=C1 + O (water) ⇌ OC1C=CC(CF)C=C1 + Cl (hydrogen chloride): exchange of chlorine for hydroxyl; 4.9
FCC1C=CC(Cl)C=C1 + BrBr (bromine) ⇌ FCC1C=CC(Cl)C(Br)C1Br: addition of bromine to the C=C bond; -24.5
FCC1C=CC(Cl)C=C1 + ClCl (chlorine) ⇌ FCC1(Cl)C=CC(Cl)C=C1 + Cl (hydrogen chloride): chlorination of a saturated carbon; -29.8
FCC1C=CC([SiH3])C=C1 + O (water) ⇌ OC1CC(CF)C=CC1[SiH3]: addition of water to the C=C bond; -8.3
FCC1C=CC([SiH3])C=C1 + Br (hydrogen bromide) ⇌ FCC1C=CC([SiH3])C(Br)C1: addition of hydrogen bromide to the C=C bond; -15.1
FCC1C=CC([SiH3])C=C1 + ClCl (chlorine) ⇌ FCC1C=CC([SiH3])(Cl)C=C1 + Cl (hydrogen chloride): chlorination of a saturated carbon; -29.1
FCC1C=CC([SiH3])C=C1 + Cl (hydrogen chloride) ⇌ FCC1C=CC([SiH3])C(Cl)C1: addition of hydrogen chloride to the C=C bond; -13.0
FCC1C=CC(c2ccncc2)C=C1 + ClCl (chlorine) ⇌ FCC1C=CC(c2ccncc2Cl)C=C1 + Cl (hydrogen chloride): chlorination of the aromatic ring; -28.7
FCC1C=CC(c2ccncc2)C=C1 + O[N+](=O)[O-] (nitric acid) ⇌ O=[N+]([O-])c1cnccc1C1C=CC(CF)C=C1 + O (water): nitration of the aromatic ring with nitric acid; -26.7
FCC1C=CC(c2ccncc2)C=C1 + O (water) ⇌ OC1CC(CF)C=CC1c1ccncc1: addition of water to the C=C bond; -9.6
FCC1C=CC(c2ccncc2)C=C1 + Br (hydrogen bromide) ⇌ FCC1C=CC(c2ccncc2)CC1Br: addition of hydrogen bromide to the C=C bond; -16.4